Computed isomers of C13H16OS (isolated molecules, 298.15 K, ±1 kJ/mol)

| isomer | relative enthalpy (kJ/mol) |
| --- | --- |
| C[S@@](=O)[C@H]1CCC=C1Cc1ccccc1 | 1.6 |
| C[S@@](=O)[C@@H]1CCC=C1Cc1ccccc1 | 0.0 |